Reaction energies, calculated (isolated molecules, 298.15 K, ±0.03 eV)

reaction: heat of reaction (eV), Gibbs energy of reaction (eV)
NC(N)C(=O)OCBr + C (methane) = CC(N)N + O=COCBr: 0.400, 0.306
CCNC(=O)NCSC + C (methane) = CC (ethane) + CNC(=O)NCSC: 0.209, 0.154